**Calculated proton affinities (isolated molecules, 298.15 K, machine-learned potential, ±2 kJ/mol)**

NC(=O)n1nnc2c1CC(O)(OC(F)(F)F)CC2

| ion formed | atom | proton affinity (kJ/mol) |
| --- | --- | --- |
| NC(=O)n1n[nH+]c2c1CC(O)(OC(F)(F)F)CC2 | N | 904 |
| NC(=O)n1[nH+]nc2c1CC(O)(OC(F)(F)F)CC2 | N | 855 |
| NC(=[OH+])n1nnc2c1CC(O)(OC(F)(F)F)CC2 | O | 822 |
| NC(=O)n1nnc2c1CC([OH2+])(OC(F)(F)F)CC2 | O | 757 |

NC(=O)n1nncc1F

| ion formed | atom | proton affinity (kJ/mol) |
| --- | --- | --- |
| NC(=O)n1n[nH+]cc1F | N | 860 |
| NC(=O)n1[nH+]ncc1F | N | 832 |
| NC(=[OH+])n1nncc1F | O | 807 |